## Vibrations of CCC/C=C/C(=O)CC(F)(F)F, C8H11F3O, calculated (isolated molecules, harmonic)

Vibrational wavenumbers, cm⁻¹: 30, 31, 51, 79, 120, 142, 159, 186, 252, 288, 324, 340, 396, 434, 509, 523, 544, 570, 596, 720, 777, 811, 868, 879, 907, 914, 952, 998, 1010, 1076, 1094, 1105, 1163, 1177, 1237, 1264, 1286, 1290, 1311, 1332, 1339, 1370, 1375, 1382, 1424, 1479, 1486, 1497, 1508, 1513, 1692, 1732, 3030, 3036, 3039, 3076, 3085, 3097, 3113, 3123, 3153, 3161, 3175
Zero-point energy: 113.8 kcal/mol
Entropy at 298.15 K (vibrations below 60 cm^-1 counted as 60): 474.1 J/(mol K)
Rotational constants (GHz): 1.297, 0.535, 0.445